Computed geometry and vibrations (gas phase, Å, at the energy minimum)

C=Cc1cc(-c2ccc(Cl)cc2)[nH]n1, C11H9ClN2

23
C=Cc1cc(-c2ccc(Cl)cc2)[nH]n1
C -0.0400 -0.2548 1.9996
H -1.9477 -0.1177 -0.4549
C 0.3796 0.0003 3.2971
H 3.2407 1.6883 2.6132
C -1.0173 -0.2221 -0.9840
H -3.7941 -0.8202 -4.0733
C -1.7975 -0.6814 -3.4202
C 0.2487 -0.0905 -0.4547
C 0.7098 0.1822 0.9051
N 1.1022 -0.2560 -1.4976
C -3.1212 -0.6550 -3.2459
N 0.4808 -0.5001 -2.6615
Cl 2.0970 1.0112 5.1184
C -0.8197 -0.4713 -2.3620
H -1.3769 -0.8683 -4.3996
H 2.1038 -0.3013 -1.4613
C 1.8946 0.8841 1.1391
C 2.3291 1.1385 2.4332
H 2.4724 1.2637 0.3070
H -3.5625 -0.4681 -2.2764
C 1.5654 0.6940 3.5037
H -0.9499 -0.8138 1.8319
H -0.1974 -0.3417 4.1431

Harmonic vibrations (cm^-1): 40, 54, 81, 96, 147, 194, 252, 272, 298, 376, 414, 433, 485, 510, 515, 532, 610, 640, 677, 696, 729, 756, 760, 813, 841, 850, 923, 966, 980, 984, 994, 1019, 1035, 1040, 1096, 1122, 1124, 1187, 1199, 1221, 1285, 1309, 1320, 1333, 1408, 1422, 1455, 1484, 1506, 1529, 1604, 1620, 1658, 1690, 3154, 3183, 3183, 3193, 3214, 3216, 3248, 3264, 3674
Zero-point energy: 460.1 kJ/mol
Entropy at 298.15 K (vibrations below 60 cm^-1 counted as 60): 458.1 J/(mol K)
Rotational constants (GHz): 2.409, 0.232, 0.214

C=Cc1cc(Br)[nH]n1, C5H5BrN2

13
C=Cc1cc(Br)[nH]n1
N 1.5839 1.4211 -0.2804
C -2.2357 -1.0565 0.3055
C 0.8272 -0.6227 -0.0182
H -3.3063 -1.1405 0.4121
C -0.2183 0.3341 -0.0099
H 2.1760 2.2205 -0.4097
N 0.2534 1.5723 -0.1697
H 0.7701 -1.6900 0.0870
C -1.6523 0.1333 0.1426
H -1.6603 -1.9716 0.3361
C 1.9600 0.1274 -0.1946
Br 3.7475 -0.3651 -0.3149
H -2.2453 1.0378 0.1141

Harmonic vibrations (cm^-1): 90, 141, 144, 284, 313, 354, 486, 496, 595, 662, 679, 758, 808, 926, 979, 992, 1018, 1037, 1140, 1173, 1275, 1310, 1387, 1445, 1478, 1501, 1559, 1690, 3155, 3186, 3249, 3281, 3681
Zero-point energy: 246.9 kJ/mol
Entropy at 298.15 K (vibrations below 60 cm^-1 counted as 60): 367.7 J/(mol K)
Rotational constants (GHz): 4.758, 0.635, 0.560